Computed electron affinities of radicals (isolated molecules, 298.15 K, ±0.4 kcal/mol)

radical	anion	electron affinity (kcal/mol)
C[C](N=O)S(C)=O	C[C-](N=O)S(C)=O	52.1
C[C](N=O)C(N)=O	C[C-](N=O)C(N)=O	53.7
C[C](N=O)S(C)(=O)=O	C[C-](N=O)S(C)(=O)=O	59.4
[CH2]S(=O)(=O)C(C)N=O	[CH2-]S(=O)(=O)C(C)N=O	63.0
CC(N=O)C([NH])=O	CC(N=O)C([NH-])=O	76.7